Electron affinities of radicals, computed (isolated molecules, 298.15 K, ±0.5 kcal/mol)

radical: anion, electron affinity (kcal/mol)
C=CCOC(=O)[C](N)S: C=CCOC(=O)[C-](N)S, 32.4
C=CCOC(=O)C(N)[S]: C=CCOC(=O)C(N)[S-], 60.4
COC(=O)C=NC(=O)[CH]c1ccc(F)cc1: COC(=O)C=NC(=O)[CH-]c1ccc(F)cc1, 62.0